# Electron affinities of radicals (calculated, gas phase, 298.15 K, ±0.6 kcal/mol)

radical: anion | electron affinity (kcal/mol)
[CH2]C(=O)Oc1c(N)cccc1C#N: [CH2-]C(=O)Oc1c(N)cccc1C#N | 59.1
CC(=O)Oc1c([NH])cccc1C#N: CC(=O)Oc1c([NH-])cccc1C#N | 57.7